Electron affinities of radicals (calculated, isolated molecules, 298.15 K, machine-learned potential, ±0.5 kcal/mol):

radical: anion, electron affinity (kcal/mol)
- O=C[CH]CC1CC1: O=C[CH-]CC1CC1, 41.0
- C=C(C)C1NC(=O)[C]1S: C=C(C)C1NC(=O)[C-]1S, 45.7
- C=C(C)C1NC(=O)C1[S]: C=C(C)C1NC(=O)C1[S-], 59.4